# Calculated conformers (isolated molecules, atoms numbered as in the SMILES, hydrogens last, ±0.4 kJ/mol)

## NCc1cccc(/C=C/C2CCC2)c1

{"conformer": "1", "shape": "H15-N1-C2-C3 66°; N1-C2-C3-C4 -143°; C6-C7-C8-C9 176°; C8-C9-C10-C11 129°", "delta_e_kj_per_mol": 0.00}
{"conformer": "2", "shape": "H15-N1-C2-C3 -58°; N1-C2-C3-C4 88°; C6-C7-C8-C9 8°; C8-C9-C10-C11 128°", "delta_e_kj_per_mol": 0.23}
{"conformer": "3", "shape": "H15-N1-C2-C3 178°; N1-C2-C3-C4 140°; C6-C7-C8-C9 -9°; C8-C9-C10-C11 126°", "delta_e_kj_per_mol": 0.35}
{"conformer": "4", "shape": "H15-N1-C2-C3 -59°; N1-C2-C3-C4 -93°; C6-C7-C8-C9 168°; C8-C9-C10-C11 10°", "delta_e_kj_per_mol": 2.18}

## NCc1cccc(/C=C\C2CCC2)c1

{"conformer": "1", "shape": "H15-N1-C2-C3 -58°; N1-C2-C3-C4 -89°; C6-C7-C8-C9 -39°; C8-C9-C10-C11 -145°", "delta_e_kj_per_mol": 0.00}
{"conformer": "2", "shape": "H15-N1-C2-C3 -178°; N1-C2-C3-C4 45°; C6-C7-C8-C9 -38°; C8-C9-C10-C11 112°", "delta_e_kj_per_mol": 0.22}
{"conformer": "3", "shape": "H15-N1-C2-C3 57°; N1-C2-C3-C4 84°; C6-C7-C8-C9 -38°; C8-C9-C10-C11 -41°", "delta_e_kj_per_mol": 4.82}
{"conformer": "4", "shape": "H15-N1-C2-C3 -57°; N1-C2-C3-C4 -83°; C6-C7-C8-C9 -39°; C8-C9-C10-C11 -144°", "delta_e_kj_per_mol": 5.00}
{"conformer": "5", "shape": "H15-N1-C2-C3 -59°; N1-C2-C3-C4 -91°; C6-C7-C8-C9 -41°; C8-C9-C10-C11 -142°", "delta_e_kj_per_mol": 5.06}

## CC(C)(C)[C@H]1CCC[C@@H](C(=O)O[C@@H]2CCOC2)CC1

{"conformer": "1", "shape": "C1-C2-C5-C6 67°; C8-C9-C10-O11 24°; C9-C10-O12-C13 -176°; C10-O12-C13-C14 -172°", "delta_e_kj_per_mol": 0.00}
{"conformer": "2", "shape": "C1-C2-C5-C6 -55°; C8-C9-C10-O11 79°; C9-C10-O12-C13 177°; C10-O12-C13-C14 -171°", "delta_e_kj_per_mol": 1.42}
{"conformer": "3", "shape": "C1-C2-C5-C6 165°; C8-C9-C10-O11 -85°; C9-C10-O12-C13 -175°; C10-O12-C13-C14 -173°", "delta_e_kj_per_mol": 2.77}
{"conformer": "4", "shape": "C1-C2-C5-C6 -55°; C8-C9-C10-O11 94°; C9-C10-O12-C13 178°; C10-O12-C13-C14 -79°", "delta_e_kj_per_mol": 6.83}
{"conformer": "5", "shape": "C1-C2-C5-C6 -176°; C8-C9-C10-O11 -123°; C9-C10-O12-C13 178°; C10-O12-C13-C14 -79°", "delta_e_kj_per_mol": 8.73}

## N#CC[C@H]1O[C@H]1Br

{"conformer": "1", "shape": "C2-C3-C4-O5 -165°", "delta_e_kj_per_mol": 0.00}
{"conformer": "2", "shape": "C2-C3-C4-O5 85°", "delta_e_kj_per_mol": 1.76}

## N#CC[C@H]1O[C@@H]1Br

{"conformer": "1", "shape": "C2-C3-C4-O5 -164°", "delta_e_kj_per_mol": 0.00}
{"conformer": "2", "shape": "C2-C3-C4-O5 81°", "delta_e_kj_per_mol": 1.68}

## CC(=O)O[C@H](CBr)OC(F)(F)F

{"conformer": "1", "shape": "C1-C2-O4-C5 -177°; C2-O4-C5-C6 -132°; O4-C5-C6-Br7 66°; O4-C5-O8-C9 -87°; C5-O8-C9-F10 -178°", "delta_e_kj_per_mol": 0.00}
{"conformer": "2", "shape": "C1-C2-O4-C5 -175°; C2-O4-C5-C6 -90°; O4-C5-C6-Br7 176°; O4-C5-O8-C9 -93°; C5-O8-C9-F10 177°", "delta_e_kj_per_mol": 2.29}
{"conformer": "3", "shape": "C1-C2-O4-C5 -179°; C2-O4-C5-C6 -152°; O4-C5-C6-Br7 68°; O4-C5-O8-C9 -141°; C5-O8-C9-F10 64°", "delta_e_kj_per_mol": 2.98}
{"conformer": "4", "shape": "C1-C2-O4-C5 -178°; C2-O4-C5-C6 -82°; O4-C5-C6-Br7 -56°; O4-C5-O8-C9 -92°; C5-O8-C9-F10 -65°", "delta_e_kj_per_mol": 5.53}
{"conformer": "5", "shape": "C1-C2-O4-C5 180°; C2-O4-C5-C6 -150°; O4-C5-C6-Br7 69°; O4-C5-O8-C9 74°; C5-O8-C9-F10 -47°", "delta_e_kj_per_mol": 10.00}